## Bond dissociation enthalpies (computed, isolated molecules, 298.15 K, machine-learned potential, ±0.5 kcal/mol)

### COP(OC)OCC#N

bond	radicals formed	bond dissociation enthalpy (kcal/mol)
C-C	[CH2]OP(OC)OC + [C]#N	115.2
C-H	[CH2]OP(OC)OCC#N + [H]	99.2
O-P	CO[P]OC + N#CC[O]	97.9
O-P	C[O] + CO[P]OCC#N	96.0
C-H	COP(OC)O[CH]C#N + [H]	89.2
C-O	[CH3] + COP([O])OCC#N	60.3
C-O	COP([O])OC + [CH2]C#N	48.1

### COP(OC)OCC=O

bond	radicals formed	bond dissociation enthalpy (kcal/mol)
C-H	[CH2]OP(OC)OCC=O + [H]	98.4
O-P	CO[P]OC + [O]CC=O	96.3
O-P	C[O] + CO[P]OCC=O	95.9
C-H	COP(OC)OC[C]=O + [H]	89.1
C-H	COP(OC)O[CH]C=O + [H]	82.7
C-C	[CH2]OP(OC)OC + [CH]=O	80.5
C-O	[CH3] + COP([O])OCC=O	58.5
C-O	COP([O])OC + [CH2]C=O	50.3

### COP(OC)OCCF

bond	radicals formed	bond dissociation enthalpy (kcal/mol)
C-F	[CH2]COP(OC)OC + [F]	113.5
C-H	COP(OC)OC[CH]F + [H]	100.2
C-H	[CH2]OP(OC)OCCF + [H]	98.4
C-H	COP(OC)O[CH]CF + [H]	97.2
O-P	CO[P]OC + [O]CCF	97.0
O-P	C[O] + CO[P]OCCF	95.2
C-C	[CH2]OP(OC)OC + [CH2]F	90.5
C-O	COP([O])OC + [CH2]CF	59.5
C-O	[CH3] + COP([O])OCCF	58.3

### COP(OC)OCCN

bond	radicals formed	bond dissociation enthalpy (kcal/mol)
N-H	COP(OC)OCC[NH] + [H]	100.8
C-H	[CH2]OP(OC)OCCN + [H]	97.7
C-H	COP(OC)O[CH]CN + [H]	97.0
O-P	CO[P]OC + NCC[O]	95.7
O-P	C[O] + CO[P]OCCN	95.3
C-H	COP(OC)OC[CH]N + [H]	91.9
C-N	[CH2]COP(OC)OC + [NH2]	87.2
C-C	[CH2]OP(OC)OC + [CH2]N	81.9
C-O	COP([O])OC + [CH2]CN	60.1
C-O	[CH3] + COP([O])OCCN	57.4